**Bond strengths, computed (gas phase, 298.15 K, machine-learned potential, ±2 kJ/mol)**

CC(C)C1CC(F)CO1

bond	radicals formed	bond dissociation enthalpy (kJ/mol)
C-F	CC(C)C1C[CH]CO1 + [F]	473
C-H	[CH2]C(C)C1CC(F)CO1 + [H]	427
C-H	CC(C)C1C[C](F)CO1 + [H]	422
C-H	CC(C)C1[CH]C(F)CO1 + [H]	418
C-H	C[C](C)C1CC(F)CO1 + [H]	409
C-H	CC(C)[C]1CC(F)CO1 + [H]	394
C-H	CC(C)C1CC(F)[CH]O1 + [H]	385
C-C	[CH3] + C[CH]C1CC(F)CO1	375
C-C	C[CH]C + FC1C[CH]OC1	357

CC(C)C1CC(O)CO1

bond	radicals formed	bond dissociation enthalpy (kJ/mol)
O-H	CC(C)C1CC([O])CO1 + [H]	441
C-H	[CH2]C(C)C1CC(O)CO1 + [H]	427
C-H	CC(C)C1[CH]C(O)CO1 + [H]	412
C-H	C[C](C)C1CC(O)CO1 + [H]	408
C-H	CC(C)C1C[C](O)CO1 + [H]	401
C-O	CC(C)C1C[CH]CO1 + [OH]	393
C-H	CC(C)[C]1CC(O)CO1 + [H]	389
C-H	CC(C)C1CC(O)[CH]O1 + [H]	386
C-C	[CH3] + C[CH]C1CC(O)CO1	373
C-C	C[CH]C + OC1C[CH]OC1	351

CC(C)C1COC(F)C1

bond	radicals formed	bond dissociation enthalpy (kJ/mol)
C-F	CC(C)C1C[CH]OC1 + [F]	493
C-H	[CH2]C(C)C1COC(F)C1 + [H]	427
C-H	CC(C)C1CO[C](F)C1 + [H]	420
C-H	CC(C)C1[CH]C(F)OC1 + [H]	419
C-H	C[C](C)C1COC(F)C1 + [H]	410
C-H	CC(C)[C]1COC(F)C1 + [H]	409
C-H	CC(C)C1[CH]OC(F)C1 + [H]	401
C-C	[CH3] + C[CH]C1COC(F)C1	371
C-C	C[CH]C + FC1C[CH]CO1	362

CC(C)C1COC(N)C1

bond	radicals formed	bond dissociation enthalpy (kJ/mol)
N-H	CC(C)C1COC([NH])C1 + [H]	427
C-H	[CH2]C(C)C1COC(N)C1 + [H]	426
C-H	CC(C)C1[CH]C(N)OC1 + [H]	415
C-H	C[C](C)C1COC(N)C1 + [H]	409
C-H	CC(C)[C]1COC(N)C1 + [H]	406
C-H	CC(C)C1[CH]OC(N)C1 + [H]	395
C-H	CC(C)C1CO[C](N)C1 + [H]	392
C-C	[CH3] + C[CH]C1COC(N)C1	370
C-N	CC(C)C1C[CH]OC1 + [NH2]	366
C-C	C[CH]C + NC1C[CH]CO1	359

CC1CC(Br)CO1

bond	radicals formed	bond dissociation enthalpy (kJ/mol)
C-H	[CH2]C1CC(Br)CO1 + [H]	429
C-H	CC1C[C](Br)CO1 + [H]	406
C-H	CC1[CH]C(Br)CO1 + [H]	400
C-H	C[C]1CC(Br)CO1 + [H]	390
C-H	CC1CC(Br)[CH]O1 + [H]	365
C-C	[CH3] + BrC1C[CH]OC1	364
C-Br	CC1C[CH]CO1 + [Br]	287

CC1CC(C(N)=O)CO1

bond	radicals formed	bond dissociation enthalpy (kJ/mol)
N-H	CC1CC(C([NH])=O)CO1 + [H]	474
C-H	[CH2]C1CC(C(N)=O)CO1 + [H]	431
C-N	CC1CC([C]=O)CO1 + [NH2]	419
C-H	CC1[CH]C(C(N)=O)CO1 + [H]	411
C-H	CC1CC(C(N)=O)[CH]O1 + [H]	400
C-H	C[C]1CC(C(N)=O)CO1 + [H]	392
C-H	CC1C[C](C(N)=O)CO1 + [H]	389
C-C	[CH3] + NC(=O)C1C[CH]OC1	365
C-C	CC1C[CH]CO1 + N[C]=O	361

CC1CC(C2CC2)CO1

bond	radicals formed	bond dissociation enthalpy (kJ/mol)
C-H	CC1CC(C2[CH]C2)CO1 + [H]	455
C-H	CC1CC([C]2CC2)CO1 + [H]	445
C-H	[CH2]C1CC(C2CC2)CO1 + [H]	429
C-H	CC1[CH]C(C2CC2)CO1 + [H]	412
C-C	CC1C[CH]CO1 + [CH]1CC1	403
C-H	CC1C[C](C2CC2)CO1 + [H]	396
C-H	CC1CC(C2CC2)[CH]O1 + [H]	390
C-H	C[C]1CC(C2CC2)CO1 + [H]	387
C-C	[CH3] + [CH]1CC(C2CC2)CO1	359

CC1CC(C=O)CO1

bond	radicals formed	bond dissociation enthalpy (kJ/mol)
C-H	[CH2]C1CC(C=O)CO1 + [H]	431
C-H	CC1[CH]C(C=O)CO1 + [H]	412
C-H	C[C]1CC(C=O)CO1 + [H]	391
C-H	CC1CC(C=O)[CH]O1 + [H]	387
C-H	CC1CC([C]=O)CO1 + [H]	375
C-H	CC1C[C](C=O)CO1 + [H]	367
C-C	[CH3] + O=CC1C[CH]OC1	364
C-C	CC1C[CH]CO1 + [CH]=O	340